Computed isomers of C9H16O3 (isolated molecules, 298.15 K, from a machine-learned potential, ±0.01 eV):

isomer,enthalpy above the lowest of these (eV)
CO[C@@H]1C[C@@H](C(C)(C)C)OC1=O,0.000
CO[C@@H]1C[C@H](C(C)(C)C)OC1=O,0.004